**Electron affinities of radicals, calculated (isolated molecules, 298.15 K, machine-learned potential, ±0.5 kcal/mol)**

radical,anion,electron affinity (kcal/mol)
[CH2]S(=O)c1cnco1,[CH2-]S(=O)c1cnco1,52.4